Bond dissociation enthalpies (calculated, gas phase, 298.15 K, some bonds left out, ±2 kJ/mol)

**O=C(O)C1CC(=O)N(O)C1**

bond: radicals formed, bond dissociation enthalpy (kJ/mol)
O-H: [O]C(=O)C1CC(=O)N(O)C1 + [H], 461
C-O: O=[C]C1CC(=O)N(O)C1 + [OH], 459
C-H: O=C(O)C1[CH]C(=O)N(O)C1 + [H], 398
C-H: O=C(O)C1[CH]N(O)C(=O)C1 + [H], 389
C-H: O=C(O)[C]1CC(=O)N(O)C1 + [H], 381
C-C: O=[C]O + O=C1C[CH]CN1O, 376
O-H: [O]N1CC(C(=O)O)CC1=O + [H], 336
N-O: O=C1CC(C(=O)O)C[N]1 + [OH], 289

**CC(C)(C#N)CBr**

C-C: C[C](C)CBr + [C]#N, 467
C-H: [CH2]C(C)(C#N)CBr + [H], 434
C-H: CC(C)(C#N)[CH]Br + [H], 419
C-C: [CH3] + C[C](C#N)CBr, 332
C-C: C[C](C)C#N + [CH2]Br, 327
C-Br: [CH2]C(C)(C)C#N + [Br], 298

**CN(C)CC=Cc1cccc(C(N)=O)c1**

C-C: [CH]=CCN(C)C + NC(=O)c1c[c]ccc1, 491
C-H: CN(C)CC=Cc1c[c]cc(C(N)=O)c1 + [H], 472
C-H: CN(C)CC=Cc1[c]ccc(C(N)=O)c1 + [H], 470
C-H: CN(C)CC=Cc1cc[c]c(C(N)=O)c1 + [H], 465
N-H: CN(C)CC=Cc1cccc(C([NH])=O)c1 + [H], 462
C-H: CN(C)CC=Cc1[c]c(C(N)=O)ccc1 + [H], 460
C-H: CN(C)C[C]=Cc1cccc(C(N)=O)c1 + [H], 453
C-H: CN(C)CC=[C]c1cccc(C(N)=O)c1 + [H], 437
C-C: CN(C)CC=Cc1c[c]ccc1 + N[C]=O, 420
C-N: CN(C)CC=Cc1cccc([C]=O)c1 + [NH2], 410
C-C: [CH2]N(C)C + [CH]=Cc1cccc(C(N)=O)c1, 390
C-H: [CH2]N(C)CC=Cc1cccc(C(N)=O)c1 + [H], 386
C-N: [CH3] + C[N]CC=Cc1cccc(C(N)=O)c1, 332
C-H: CN(C)[CH]C=Cc1cccc(C(N)=O)c1 + [H], 310
C-N: C[N]C + [CH2]C=Cc1cccc(C(N)=O)c1, 255

**C#CCCCC=O**

C-H: [C]#CCCCC=O + [H], 556
C-C: [C]#C + [CH2]CCC=O, 527
C-H: C#CC[CH]CC=O + [H], 420
C-H: C#CCC[CH]C=O + [H], 383
C-H: C#C[CH]CCC=O + [H], 375
C-H: C#CCCC[C]=O + [H], 375
C-C: C#CCC[CH2] + [CH]=O, 353
C-C: C#CC[CH2] + [CH2]C=O, 353
C-C: C#C[CH2] + [CH2]CC=O, 331

**COC(=O)CC#CCF**

C-C: [C]#CCC(=O)OC + [CH2]F, 518
C-C: [CH2]C(=O)OC + [C]#CCF, 500
C-O: C[O] + O=[C]CC#CCF, 420
C-H: [CH2]OC(=O)CC#CCF + [H], 417
C-F: [CH2]C#CCC(=O)OC + [F], 410
C-H: COC(=O)CC#C[CH]F + [H], 373
C-O: [CH3] + [O]C(=O)CC#CCF, 369
C-H: COC(=O)[CH]C#CCF + [H], 357
C-C: CO[C]=O + [CH2]C#CCF, 335

**NN1CCN(Br)CC1**

C-H: NN1[CH]CN(Br)CC1 + [H], 392
N-H: [NH]N1CCN(Br)CC1 + [H], 344
N-N: [NH2] + BrN1CC[N]CC1, 270
Br-N: NN1CC[N]CC1 + [Br], 204